Calculated isomers (isolated molecules, 298.15 K)

C4H7FN2O2 (±0.008 eV):

isomer           enthalpy above the lowest of these (eV)
NC/C=N/OC(=O)CF  0.000
NC/C=N\OC(=O)CF  0.011

C9H16N2O2S (±0.01 eV):

isomer                                     enthalpy above the lowest of these (eV)
C[C@@]1(S(C)(=O)=O)CCC[C@@H](C#N)[C@@H]1N  0.000
C[C@@]1(S(C)(=O)=O)CCC[C@@H](C#N)[C@H]1N   0.040
C[C@@]1(S(C)(=O)=O)CCC[C@H](C#N)[C@H]1N    0.043
C[C@@]1(S(C)(=O)=O)CCC[C@H](C#N)[C@@H]1N   0.104

C9H12O (±0.009 eV):

isomer                   enthalpy above the lowest of these (eV)
CC#C[C@@H](O)/C=C/C1CC1  0.000
CC#C[C@@H](O)/C=C\C1CC1  0.044

C3H5ClN2O2 (±0.008 eV):

isomer                     enthalpy above the lowest of these (eV)
NC(=O)[C@@]1(N)O[C@@H]1Cl  0.000
NC(=O)[C@@]1(N)O[C@H]1Cl   0.074

C11H12O2S (±0.01 eV):

isomer                              enthalpy above the lowest of these (eV)
CC(=O)O/C=C\[C@@H]1C[C@H]1c1cccs1   0.000
CC(=O)O/C=C\[C@@H]1C[C@@H]1c1cccs1  0.002
CC(=O)O/C=C/[C@@H]1C[C@@H]1c1cccs1  0.024
CC(=O)O/C=C/[C@@H]1C[C@H]1c1cccs1   0.037

C20H28O2 (±0.04 eV):

isomer                                          enthalpy above the lowest of these (eV)
c1cc2c(cc1CO[C@@]13CCCC[C@@H]1OCCC3)CCCC2       0.000
CCOc1cccc(CC(=O)[C@@H]2CCCC[C@H]3CCC[C@H]32)c1  0.131

C5H6N2O4 (±0.02 eV):

isomer                   enthalpy above the lowest of these (eV)
C[C@@H](Oc1ncon1)C(=O)O  0.000
COC(=O)c1nnc(OC)o1       0.342
COC(=O)c1noc(OC)n1       0.557
O=[N+]([O-])Cc1cocc1NO   4.058

C17H28N2O5 (±0.015 eV):

isomer                                                              enthalpy above the lowest of these (eV)
CO[C@@H]1CCN[C@H]1C(C)(C)COC(=O)[C@@H]1O[C@@]2(/C=N/O)CCC[C@@H]12   0.000
CO[C@@H]1CCN[C@@H]1C(C)(C)COC(=O)[C@@H]1O[C@@]2(/C=N/O)CCC[C@@H]12  0.151
CO[C@@H]1CCN[C@H]1C(C)(C)COC(=O)[C@@H]1O[C@@]2(/C=N/O)CCC[C@H]12    1.524